Vibrations (computed, gas phase, harmonic)

C=C(C)CC=C=CF, C7H9F

Harmonic vibrations (cm^-1): 34, 56, 108, 164, 184, 216, 329, 398, 407, 509, 542, 619, 724, 763, 837, 882, 918, 919, 993, 995, 1050, 1068, 1088, 1188, 1209, 1297, 1318, 1343, 1416, 1451, 1455, 1479, 1490, 1502, 1706, 2037, 3031, 3043, 3092, 3095, 3131, 3137, 3143, 3222, 3232
Zero-point energy: 364 kJ/mol
Entropy at 298.15 K (vibrations below 60 cm^-1 counted as 60): 395.8 J/(mol K)
Rotational constants (GHz): 5.965, 0.775, 0.720

COc1ccc(CCCC(=O)O)cc1, C11H14O3

Harmonic vibrations (cm^-1): 21, 30, 42, 64, 106, 130, 179, 239, 258, 278, 324, 360, 396, 424, 449, 490, 521, 526, 562, 625, 647, 659, 717, 734, 794, 825, 832, 849, 868, 910, 950, 977, 1007, 1027, 1036, 1084, 1103, 1124, 1149, 1183, 1194, 1199, 1209, 1214, 1237, 1285, 1304, 1320, 1336, 1346, 1374, 1391, 1430, 1453, 1466, 1480, 1484, 1503, 1506, 1518, 1555, 1629, 1665, 1814, 3020, 3044, 3047, 3056, 3087, 3091, 3100, 3105, 3158, 3167, 3168, 3203, 3218, 3769
Zero-point energy: 614 kJ/mol
Entropy at 298.15 K (vibrations below 60 cm^-1 counted as 60): 488.4 J/(mol K)
Rotational constants (GHz): 1.331, 0.331, 0.290